Conformers (calculated, gas phase, atoms numbered as in the SMILES, hydrogens last, machine-learned potential, ±0.004 eV)

COCCOC(C)=O:

conformer  shape                                                                     energy above the lowest (eV)
1          C1-O2-C3-C4 178°; O2-C3-C4-O5 -67°; C3-C4-O5-C6 -81°; C4-O5-C6-C7 180°    0.000
2          C1-O2-C3-C4 -75°; O2-C3-C4-O5 -62°; C3-C4-O5-C6 99°; C4-O5-C6-C7 -174°    0.005
3          C1-O2-C3-C4 -179°; O2-C3-C4-O5 71°; C3-C4-O5-C6 -179°; C4-O5-C6-C7 179°   0.008
4          C1-O2-C3-C4 177°; O2-C3-C4-O5 173°; C3-C4-O5-C6 84°; C4-O5-C6-C7 179°     0.021
5          C1-O2-C3-C4 -179°; O2-C3-C4-O5 -180°; C3-C4-O5-C6 179°; C4-O5-C6-C7 180°  0.024

C=C[C@@]1(/N=N/[C@@H]2CCS2)C[C@@](N)([N+](=O)[O-])[C@@H]2C[C@@H](C(N)=O)[C@H]2S1:

conformer  shape                                                                                                                                                                                                                         energy above the lowest (eV)
1          C1-C2-C3-N4 17°; C2-C3-N4-N5 -113°; N4-N5-C6-C7 -144°; C10-C11-N12-H34 170°; C10-C11-N13-O14 50°; C2 on C3 equatorial; N4 on C3 axial; N12 on C11 axial; N13 on C11 equatorial; C17 on C16 equatorial; C18 on C22 equatorial  0.000
2          C1-C2-C3-N4 27°; C2-C3-N4-N5 -107°; N4-N5-C6-C7 7°; C10-C11-N12-H34 168°; C10-C11-N13-O14 51°; C2 on C3 equatorial; N4 on C3 axial; N12 on C11 axial; N13 on C11 equatorial; C17 on C16 equatorial; C18 on C22 equatorial     0.049
3          C1-C2-C3-N4 3°; C2-C3-N4-N5 70°; N4-N5-C6-C7 -13°; C10-C11-N12-H34 163°; C10-C11-N13-O14 45°; C2 on C3 equatorial; N4 on C3 axial; N12 on C11 axial; N13 on C11 equatorial; C17 on C16 equatorial; C18 on C22 equatorial      0.058
4          C1-C2-C3-N4 126°; C2-C3-N4-N5 -31°; N4-N5-C6-C7 -147°; C10-C11-N12-H34 176°; C10-C11-N13-O14 152°                                                                                                                             0.160
5          C1-C2-C3-N4 114°; C2-C3-N4-N5 111°; N4-N5-C6-C7 1°; C10-C11-N12-H34 174°; C10-C11-N13-O14 157°                                                                                                                                0.179

C=C[C@@]1(/N=N/[C@@H]2CCS2)C[C@](N)([N+](=O)[O-])[C@H]2C[C@H](C(N)=O)[C@H]2S1:

conformer  shape                                                                                                                                                                                                              energy above the lowest (eV)
1          C1-C2-C3-N4 -120°; C2-C3-N4-N5 -110°; N4-N5-C6-C7 124°; C10-C11-N12-H34 178°; C10-C11-N13-O14 67°                                                                                                                  0.000
2          C1-C2-C3-N4 140°; C2-C3-N4-N5 -117°; N4-N5-C6-C7 -131°; C10-C11-N12-H34 178°; C10-C11-N13-O14 -115°                                                                                                                0.029
3          C1-C2-C3-N4 -131°; C2-C3-N4-N5 9°; N4-N5-C6-C7 -143°; C10-C11-N12-H34 178°; C10-C11-N13-O14 49°; C2 on C3 equatorial; N4 on C3 axial; N12 on C11 equatorial; N13 on C11 axial; C17 on C16 axial; C18 on C22 axial  0.045
4          C1-C2-C3-N4 3°; C2-C3-N4-N5 -161°; N4-N5-C6-C7 -148°; C10-C11-N12-H34 -179°; C10-C11-N13-O14 -64°                                                                                                                  0.130
5          C1-C2-C3-N4 137°; C2-C3-N4-N5 59°; N4-N5-C6-C7 -146°; C10-C11-N12-H34 76°; C10-C11-N13-O14 -113°                                                                                                                   0.191

C=Cc1cnnnc1N(CSC)c1ccnnn1:

conformer  shape                                                                                             energy above the lowest (eV)
1          C1-C2-C3-C4 -31°; N7-C8-N9-C10 -50°; C8-N9-C10-S11 -74°; N9-C10-S11-C12 -76°; C8-N9-C13-C14 -13°  0.000
2          C1-C2-C3-C4 -32°; N7-C8-N9-C10 -31°; C8-N9-C10-S11 111°; N9-C10-S11-C12 -76°; C8-N9-C13-C14 -22°  0.048
3          C1-C2-C3-C4 130°; N7-C8-N9-C10 -35°; C8-N9-C10-S11 115°; N9-C10-S11-C12 -64°; C8-N9-C13-C14 168°  0.063
4          C1-C2-C3-C4 30°; N7-C8-N9-C10 -119°; C8-N9-C10-S11 85°; N9-C10-S11-C12 -80°; C8-N9-C13-C14 19°    0.071

CC[C@@H](C)O:

conformer  shape                                 energy above the lowest (eV)
1          C1-C2-C3-C4 177°; C2-C3-O5-H15 -180°  0.000
2          C1-C2-C3-C4 65°; C2-C3-O5-H15 54°     0.016
3          C1-C2-C3-C4 64°; C2-C3-O5-H15 -177°   0.020

COc1onc(C(C)=O)c1Sc1cccnc1:

conformer  shape                                                                          energy above the lowest (eV)
1          C1-O2-C3-O4 -1°; N5-C6-C7-C8 15°; C6-C10-S11-C12 -82°; C10-S11-C12-C13 107°    0.000
2          C1-O2-C3-O4 0°; N5-C6-C7-C8 -7°; C6-C10-S11-C12 75°; C10-S11-C12-C13 -112°     0.002
3          C1-O2-C3-O4 -2°; N5-C6-C7-C8 22°; C6-C10-S11-C12 -93°; C10-S11-C12-C13 85°     0.005
4          C1-O2-C3-O4 -3°; N5-C6-C7-C8 15°; C6-C10-S11-C12 -81°; C10-S11-C12-C13 -68°    0.030
5          C1-O2-C3-O4 -173°; N5-C6-C7-C8 -9°; C6-C10-S11-C12 75°; C10-S11-C12-C13 -148°  0.045